Distorted molecules, calculated forces (eV/Å, ±0.009) and positions (Å). Atoms in the order of the SMILES, hydrogens last

**COCCOCBr**

Energy above the relaxed shape: 3.015 eV

| atom | Fx (eV/Å) | Fy (eV/Å) | Fz (eV/Å) | x (Å) | y (Å) | z (Å) |
| --- | --- | --- | --- | --- | --- | --- |
| C1 | -2.386 | 5.496 | -1.685 | 0.342 | 2.111 | 0.853 |
| O2 | 0.937 | -4.985 | 0.796 | 0.027 | 1.110 | 0.041 |
| C3 | -1.592 | 7.282 | -15.177 | 1.123 | 0.006 | 0.268 |
| C4 | 0.946 | -4.470 | 3.660 | 0.669 | -1.044 | -0.644 |
| O5 | -1.582 | 0.964 | -2.758 | -0.386 | -1.756 | 0.162 |
| C6 | 1.107 | -4.518 | 2.807 | -1.725 | -1.449 | -0.344 |
| Br7 | 0.406 | 0.011 | -0.386 | -2.263 | -2.242 | -2.034 |
| H8 | 1.286 | 1.168 | -0.671 | 1.187 | 2.597 | 0.448 |
| H9 | -0.026 | -1.566 | 2.807 | 0.600 | 2.074 | 1.845 |
| H10 | 1.683 | -1.280 | 0.366 | -0.544 | 2.887 | 0.765 |
| H11 | -1.463 | -1.518 | 2.310 | 2.018 | 0.573 | -0.371 |
| H12 | 1.554 | -2.323 | 10.165 | 1.262 | -0.188 | 1.140 |
| H13 | -0.825 | 0.756 | -0.510 | 1.499 | -1.822 | -0.591 |
| H14 | -0.426 | 0.952 | -0.745 | 0.404 | -0.936 | -1.661 |
| H15 | 0.788 | 1.127 | -0.726 | -2.399 | -2.016 | 0.368 |
| H16 | -0.407 | 2.903 | -0.255 | -1.899 | -0.452 | -0.393 |

**C#CC(=C)CO/C=C/c1ccc(C#N)cc1**

Energy above the relaxed shape: 0.580 eV

| atom | Fx (eV/Å) | Fy (eV/Å) | Fz (eV/Å) | x (Å) | y (Å) | z (Å) |
| --- | --- | --- | --- | --- | --- | --- |
| C1 | 0.001 | -0.003 | -0.006 | -0.762 | 1.686 | 5.522 |
| C2 | 0.002 | 0.010 | 0.009 | -0.938 | 0.738 | 4.795 |
| C3 | 0.004 | 0.016 | -0.012 | -1.112 | -0.341 | 3.872 |
| C4 | -0.002 | -0.006 | 0.017 | -1.671 | -1.502 | 4.227 |
| C5 | 0.007 | -0.039 | 0.022 | -0.615 | -0.041 | 2.486 |
| O6 | 0.010 | 0.028 | -0.014 | -0.833 | -1.162 | 1.653 |
| C7 | -0.030 | -0.040 | 0.020 | -0.471 | -1.022 | 0.361 |
| C8 | 0.011 | -0.001 | -0.047 | 0.097 | 0.049 | -0.213 |
| C9 | -0.002 | 0.007 | 0.023 | 0.452 | 0.110 | -1.632 |
| C10 | 0.006 | -0.001 | -0.046 | -0.103 | -0.740 | -2.597 |
| C11 | -0.057 | -0.049 | 0.052 | 0.275 | -0.654 | -3.926 |
| C12 | 0.039 | 0.007 | -0.165 | 1.212 | 0.302 | -4.326 |
| C13 | 2.332 | 0.596 | -8.360 | 1.598 | 0.399 | -5.702 |
| N14 | -2.368 | -0.608 | 8.481 | 1.940 | 0.486 | -6.926 |
| C15 | 0.033 | 0.044 | 0.070 | 1.760 | 1.170 | -3.382 |
| C16 | -0.002 | 0.005 | -0.013 | 1.379 | 1.070 | -2.054 |
| H17 | -0.003 | -0.012 | -0.004 | -0.618 | 2.508 | 6.180 |
| H18 | 0.003 | -0.003 | -0.013 | -2.009 | -1.656 | 5.241 |
| H19 | -0.002 | 0.002 | 0.000 | -1.788 | -2.297 | 3.508 |
| H20 | -0.006 | 0.004 | -0.002 | 0.452 | 0.198 | 2.523 |
| H21 | -0.005 | 0.013 | -0.007 | -1.142 | 0.830 | 2.087 |
| H22 | 0.008 | 0.015 | 0.001 | -0.694 | -1.925 | -0.189 |
| H23 | 0.006 | 0.018 | 0.012 | 0.352 | 0.916 | 0.379 |
| H24 | 0.003 | -0.005 | -0.005 | -0.856 | -1.462 | -2.315 |
| H25 | -0.004 | -0.009 | -0.009 | -0.162 | -1.312 | -4.663 |
| H26 | 0.007 | 0.008 | -0.006 | 2.479 | 1.914 | -3.693 |
| H27 | 0.008 | 0.005 | -0.003 | 1.810 | 1.743 | -1.325 |

**COC[C@H]1C(=O)NC(=O)[C@H]1[S@@](C)=O**

Energy above the relaxed shape: 0.453 eV

| atom | Fx (eV/Å) | Fy (eV/Å) | Fz (eV/Å) | x (Å) | y (Å) | z (Å) |
| --- | --- | --- | --- | --- | --- | --- |
| C1 | 3.118 | -1.837 | 0.240 | 2.490 | 2.352 | -0.232 |
| O2 | -1.412 | -0.718 | -0.672 | 1.443 | 1.625 | -0.735 |
| C3 | 2.249 | 0.538 | -0.419 | 1.560 | 0.223 | -0.529 |
| C4 | -1.995 | 0.740 | 0.759 | 0.386 | -0.478 | -1.074 |
| C5 | 2.748 | 0.363 | -0.272 | 0.424 | -1.979 | -1.015 |
| O6 | -1.493 | 0.184 | 0.232 | 1.432 | -2.643 | -1.212 |
| N7 | -0.149 | -2.628 | -0.119 | -0.833 | -2.391 | -0.747 |
| C8 | -3.264 | 0.291 | 0.571 | -1.727 | -1.428 | -0.452 |
| O9 | 2.157 | 0.278 | -0.407 | -2.935 | -1.622 | -0.245 |
| C10 | 1.182 | -0.426 | -0.227 | -0.996 | -0.126 | -0.381 |
| S11 | 0.291 | 0.851 | -0.507 | -0.715 | 0.280 | 1.391 |
| C12 | -0.530 | -1.037 | 0.256 | -2.398 | 0.552 | 1.825 |
| O13 | 0.192 | -0.774 | 0.264 | -0.266 | -0.950 | 2.047 |
| H14 | -0.117 | -0.069 | 0.180 | 2.629 | 2.192 | 0.840 |
| H15 | -0.558 | 1.597 | -0.476 | 2.368 | 3.374 | -0.391 |
| H16 | -1.573 | 0.385 | 0.571 | 3.510 | 2.050 | -0.711 |
| H17 | -0.188 | -0.139 | 0.576 | 1.745 | 0.018 | 0.514 |
| H18 | -0.415 | 0.168 | 0.148 | 2.470 | -0.150 | -1.051 |
| H19 | 0.055 | 0.185 | -0.662 | 0.261 | -0.219 | -2.108 |
| H20 | -0.062 | 0.623 | 0.051 | -1.057 | -3.388 | -0.731 |
| H21 | -0.221 | 0.280 | -0.068 | -1.522 | 0.688 | -0.848 |
| H22 | -0.303 | 0.670 | -0.419 | -2.776 | 1.395 | 1.296 |
| H23 | 0.165 | 0.125 | -0.259 | -3.009 | -0.338 | 1.657 |
| H24 | 0.121 | 0.348 | 0.660 | -2.400 | 0.732 | 2.879 |

**C=C[C@H](OC=N)C(C)C**

Energy above the relaxed shape: 0.158 eV

| atom | Fx (eV/Å) | Fy (eV/Å) | Fz (eV/Å) | x (Å) | y (Å) | z (Å) |
| --- | --- | --- | --- | --- | --- | --- |
| C1 | -0.012 | 0.002 | 0.008 | -2.618 | -0.294 | -0.724 |
| C2 | 0.001 | -0.008 | -0.026 | -1.674 | -0.305 | 0.215 |
| C3 | -0.020 | 0.010 | 0.027 | -0.228 | -0.532 | -0.081 |
| O4 | 0.010 | -0.026 | 0.009 | 0.217 | -1.522 | 0.876 |
| C5 | -0.006 | 0.010 | -0.022 | 1.235 | -2.303 | 0.500 |
| N6 | -0.011 | 0.007 | 0.015 | 1.822 | -2.213 | -0.620 |
| C7 | 0.083 | 0.110 | -0.046 | 0.643 | 0.723 | 0.045 |
| C8 | -0.003 | -0.027 | -0.002 | 0.354 | 1.679 | -1.105 |
| C9 | 1.578 | 1.690 | 0.220 | 0.477 | 1.413 | 1.392 |
| H10 | 0.005 | 0.000 | -0.007 | -2.376 | -0.478 | -1.762 |
| H11 | 0.009 | -0.002 | -0.001 | -3.652 | -0.099 | -0.480 |
| H12 | -0.003 | 0.002 | 0.020 | -1.933 | -0.130 | 1.252 |
| H13 | -0.001 | 0.012 | 0.011 | -0.105 | -0.946 | -1.082 |
| H14 | 0.000 | -0.001 | 0.006 | 1.465 | -3.012 | 1.292 |
| H15 | 0.009 | -0.005 | 0.001 | 2.547 | -2.919 | -0.680 |
| H16 | -0.005 | -0.006 | 0.002 | 1.673 | 0.375 | -0.052 |
| H17 | -0.001 | -0.001 | -0.002 | -0.675 | 2.037 | -1.064 |
| H18 | 0.006 | 0.008 | 0.010 | 1.014 | 2.544 | -1.053 |
| H19 | -0.003 | -0.003 | 0.005 | 0.508 | 1.195 | -2.070 |
| H20 | 0.075 | 0.070 | 0.011 | 0.616 | 0.715 | 2.217 |
| H21 | 0.056 | 0.083 | 0.006 | -0.515 | 1.858 | 1.484 |
| H22 | -1.767 | -1.925 | -0.245 | 1.280 | 2.293 | 1.509 |

**O=C(CF)CC1CCC1**

Energy above the relaxed shape: 0.604 eV

| atom | Fx (eV/Å) | Fy (eV/Å) | Fz (eV/Å) | x (Å) | y (Å) | z (Å) |
| --- | --- | --- | --- | --- | --- | --- |
| O1 | 0.003 | -0.006 | -0.002 | 2.014 | 1.159 | -0.384 |
| C2 | 0.008 | 0.013 | -0.032 | 1.330 | 0.575 | -1.193 |
| C3 | -0.019 | 0.000 | 0.038 | 1.593 | 0.831 | -2.666 |
| F4 | 0.002 | -0.001 | -0.001 | 0.771 | 0.074 | -3.479 |
| C5 | -0.033 | 0.099 | 0.056 | 0.232 | -0.385 | -0.825 |
| C6 | 0.415 | 0.776 | 0.632 | -0.001 | -0.467 | 0.664 |
| C7 | 0.118 | 0.858 | -0.024 | -1.200 | -1.295 | 1.175 |
| C8 | 0.870 | 0.707 | 0.167 | -1.408 | -0.227 | 2.270 |
| C9 | -6.504 | -6.159 | -4.632 | -0.518 | 0.837 | 1.450 |
| H10 | -0.001 | 0.001 | -0.003 | 1.417 | 1.886 | -2.877 |
| H11 | 0.013 | -0.007 | -0.005 | 2.630 | 0.588 | -2.889 |
| H12 | 0.006 | 0.011 | -0.002 | -0.678 | -0.077 | -1.349 |
| H13 | -0.012 | -0.009 | 0.018 | 0.488 | -1.360 | -1.253 |
| H14 | 0.063 | -0.182 | -0.070 | 0.914 | -0.776 | 1.171 |
| H15 | -0.008 | -0.011 | -0.004 | -2.016 | -1.276 | 0.451 |
| H16 | 0.043 | 0.082 | 0.024 | -1.022 | -2.325 | 1.481 |
| H17 | -0.113 | -0.154 | 0.078 | -0.862 | -0.482 | 3.177 |
| H18 | 0.031 | 0.093 | -0.032 | -2.429 | 0.041 | 2.533 |
| H19 | 3.993 | 3.906 | 2.805 | 0.087 | 1.444 | 1.874 |
| H20 | 1.124 | -0.015 | 0.987 | -1.259 | 1.314 | 0.724 |

**COC(=O)[C@H](C=O)/C=C\C(C)=O**

Energy above the relaxed shape: 0.435 eV

| atom | Fx (eV/Å) | Fy (eV/Å) | Fz (eV/Å) | x (Å) | y (Å) | z (Å) |
| --- | --- | --- | --- | --- | --- | --- |
| C1 | 0.113 | -0.182 | -1.809 | 2.195 | 1.930 | -2.843 |
| O2 | -1.238 | 1.055 | -0.394 | 1.179 | 1.566 | -1.948 |
| C3 | -2.511 | 0.631 | 1.132 | 1.479 | 0.639 | -1.077 |
| O4 | 2.998 | -1.647 | -0.038 | 2.493 | 0.060 | -1.027 |
| C5 | 0.532 | -0.351 | -0.227 | 0.354 | 0.446 | -0.064 |
| C6 | -1.806 | -0.477 | 0.136 | 0.498 | 1.514 | 1.008 |
| O7 | 1.351 | 1.010 | 0.010 | 1.319 | 2.367 | 1.004 |
| C8 | -1.265 | 0.679 | -0.156 | 0.466 | -0.898 | 0.609 |
| C9 | -0.052 | 0.196 | 0.053 | -0.562 | -1.536 | 1.200 |
| C10 | 4.103 | 0.244 | -0.876 | -2.024 | -1.094 | 1.272 |
| C11 | -3.863 | -1.156 | 0.864 | -2.929 | -2.128 | 1.612 |
| O12 | -0.976 | 1.547 | -0.197 | -2.302 | 0.038 | 1.005 |
| H13 | 0.383 | 0.256 | 0.276 | 3.047 | 2.320 | -2.322 |
| H14 | 0.194 | -0.546 | 0.859 | 1.787 | 2.674 | -3.566 |
| H15 | 0.061 | 0.346 | 0.173 | 2.500 | 1.040 | -3.413 |
| H16 | -0.166 | 0.044 | 0.044 | -0.614 | 0.589 | -0.533 |
| H17 | 0.253 | -0.205 | -0.083 | -0.304 | 1.487 | 1.775 |
| H18 | 0.372 | -0.397 | 0.110 | 1.458 | -1.292 | 0.604 |
| H19 | 0.000 | -0.468 | 0.201 | -0.333 | -2.477 | 1.658 |
| H20 | 0.235 | -0.069 | -0.017 | -2.742 | -2.534 | 2.604 |
| H21 | 0.209 | 0.013 | 0.000 | -2.918 | -2.953 | 0.901 |
| H22 | 1.074 | -0.525 | -0.062 | -3.976 | -1.702 | 1.632 |